Bonds broken and formed (computed, isolated molecules, 298.15 K, bond dissociation enthalpies in kJ/mol, ±2 kJ/mol)

NC(=O)C(=O)C(=O)Br + hydrogen fluoride (F) → NC(=O)C(=O)C(=O)F + hydrogen bromide (Br): ΔH -4.5 kJ/mol
  broken: C-Br in NC(=O)C(=O)C(=O)Br 237.8, F-H in hydrogen fluoride (F) 570.3
  formed: C-F in NC(=O)C(=O)C(=O)F 447.9, Br-H in hydrogen bromide (Br) 364.7

NC(=O)C(=O)C(=O)C1CCC1 + hydrogen peroxide (OO) → O=C(O)C(=O)C(=O)C1CCC1 + hydroxylamine (NO): ΔH -79.2 kJ/mol
  broken: C-N in NC(=O)C(=O)C(=O)C1CCC1 383.4, O-O in hydrogen peroxide (OO) 209.5
  formed: C-O in O=C(O)C(=O)C(=O)C1CCC1 406.2, N-O in hydroxylamine (NO) 265.9

NC(=O)C(=O)CC(=O)O + chloromethane (CCl) → CC(=O)C(N)=O + O=C(O)CCl: ΔH 3.6 kJ/mol
  broken: C-C in NC(=O)C(=O)CC(=O)O 347.6, C-Cl in chloromethane (CCl) 349.7
  formed: C-C in CC(=O)C(N)=O 376.2, C-Cl in O=C(O)CCl 317.5

NCC(=O)C(=O)[N+](=O)[O-] + hydrogen sulfide (S) → NCC(=O)C(=O)S + O=[NH+][O-]: ΔH -35.3 kJ/mol
  broken: C-N in NCC(=O)C(=O)[N+](=O)[O-] 190.5, S-H in hydrogen sulfide (S) 380.5
  formed: C-S in NCC(=O)C(=O)S 311.8, N-H in O=[NH+][O-] 294.5

Nc1ccc(C(=O)C(=O)c2ccc(F)cc2)cc1 + hydrogen ([H][H]) → Nc1ccc(C(=O)C=O)cc1 + fluorobenzene (Fc1ccccc1): ΔH 2.8 kJ/mol
  broken: C-C in Nc1ccc(C(=O)C(=O)c2ccc(F)cc2)cc1 404.8, H-H in hydrogen ([H][H]) 435.4
  formed: C-H in Nc1ccc(C(=O)C=O)cc1 361.8, C-H in fluorobenzene (Fc1ccccc1) 475.6